Bond lengths and angles (calculated, gas phase, atoms numbered as in the SMILES, hydrogens last):

C=C(/C=C\NC(C)=O)N(C)C:

{"bond": "C1=C2", "length_angstrom": 1.345}
{"bond": "C2-C3", "length_angstrom": 1.470}
{"bond": "C3=C4", "length_angstrom": 1.343}
{"bond": "C4-N5", "length_angstrom": 1.386}
{"bond": "N5-C6", "length_angstrom": 1.372}
{"bond": "C6-C7", "length_angstrom": 1.508}
{"bond": "C6=O8", "length_angstrom": 1.215}
{"bond": "C2-N9", "length_angstrom": 1.419}
{"bond": "N9-C10", "length_angstrom": 1.463}
{"bond": "N9-C11", "length_angstrom": 1.451}
{"bond": "C1-H12", "length_angstrom": 1.078}
{"bond": "C1-H13", "length_angstrom": 1.079}
{"bond": "C3-H14", "length_angstrom": 1.080}
{"bond": "C4-H15", "length_angstrom": 1.079}
{"bond": "N5-H16", "length_angstrom": 1.010}
{"bond": "C7-H17", "length_angstrom": 1.089}
{"bond": "C7-H18", "length_angstrom": 1.086}
{"bond": "C7-H19", "length_angstrom": 1.088}
{"bond": "C10-H20", "length_angstrom": 1.096}
{"bond": "C10-H21", "length_angstrom": 1.089}
{"bond": "C10-H22", "length_angstrom": 1.086}
{"bond": "C11-H23", "length_angstrom": 1.088}
{"bond": "C11-H24", "length_angstrom": 1.097}
{"bond": "C11-H25", "length_angstrom": 1.087}

{"angle": "C1-C2-C3", "value_degrees": 120.0}
{"angle": "C1-C2-N9", "value_degrees": 123.5}
{"angle": "C3-C2-N9", "value_degrees": 116.5}
{"angle": "C2-C3-C4", "value_degrees": 126.7}
{"angle": "C3-C4-N5", "value_degrees": 124.8}
{"angle": "C4-N5-C6", "value_degrees": 122.4}
{"angle": "N5-C6-C7", "value_degrees": 114.8}
{"angle": "N5-C6-O8", "value_degrees": 122.7}
{"angle": "C7-C6-O8", "value_degrees": 122.5}
{"angle": "C2-N9-C10", "value_degrees": 112.9}
{"angle": "C2-N9-C11", "value_degrees": 115.2}
{"angle": "C10-N9-C11", "value_degrees": 110.5}

C=C(/C=C\O)Oc1ccccc1:

{"bond": "C1=C2", "length_angstrom": 1.339}
{"bond": "C2-C3", "length_angstrom": 1.453}
{"bond": "C3=C4", "length_angstrom": 1.344}
{"bond": "C4-O5", "length_angstrom": 1.347}
{"bond": "C2-O6", "length_angstrom": 1.386}
{"bond": "O6-C7", "length_angstrom": 1.386}
{"bond": "C7:C8", "length_angstrom": 1.386}
{"bond": "C8:C9", "length_angstrom": 1.391}
{"bond": "C9:C10", "length_angstrom": 1.391}
{"bond": "C10:C11", "length_angstrom": 1.391}
{"bond": "C11:C12", "length_angstrom": 1.391}
{"bond": "C12:C7", "length_angstrom": 1.386}
{"bond": "C1-H13", "length_angstrom": 1.078}
{"bond": "C1-H14", "length_angstrom": 1.078}
{"bond": "C3-H15", "length_angstrom": 1.079}
{"bond": "C4-H16", "length_angstrom": 1.080}
{"bond": "O5-H17", "length_angstrom": 0.967}
{"bond": "C8-H18", "length_angstrom": 1.081}
{"bond": "C9-H19", "length_angstrom": 1.080}
{"bond": "C10-H20", "length_angstrom": 1.080}
{"bond": "C11-H21", "length_angstrom": 1.080}
{"bond": "C12-H22", "length_angstrom": 1.080}

{"angle": "C1-C2-C3", "value_degrees": 124.3}
{"angle": "C1-C2-O6", "value_degrees": 123.4}
{"angle": "C3-C2-O6", "value_degrees": 112.3}
{"angle": "C2-C3-C4", "value_degrees": 127.1}
{"angle": "C3-C4-O5", "value_degrees": 127.9}
{"angle": "C2-O6-C7", "value_degrees": 117.7}
{"angle": "O6-C7-C8", "value_degrees": 119.1}
{"angle": "O6-C7-C12", "value_degrees": 119.2}
{"angle": "C8-C7-C12", "value_degrees": 121.6}
{"angle": "C7-C8-C9", "value_degrees": 119.0}
{"angle": "C8-C9-C10", "value_degrees": 120.2}
{"angle": "C9-C10-C11", "value_degrees": 120.0}
{"angle": "C10-C11-C12", "value_degrees": 120.2}
{"angle": "C11-C12-C7", "value_degrees": 119.0}

C=C(/C=C/O)S(C)(=O)=O:

{"bond": "C1=C2", "length_angstrom": 1.339}
{"bond": "C2-C3", "length_angstrom": 1.458}
{"bond": "C3=C4", "length_angstrom": 1.341}
{"bond": "C4-O5", "length_angstrom": 1.353}
{"bond": "C2-S6", "length_angstrom": 1.778}
{"bond": "S6-C7", "length_angstrom": 1.767}
{"bond": "S6=O8", "length_angstrom": 1.435}
{"bond": "S6=O9", "length_angstrom": 1.432}
{"bond": "C1-H10", "length_angstrom": 1.081}
{"bond": "C1-H11", "length_angstrom": 1.079}
{"bond": "C3-H12", "length_angstrom": 1.086}
{"bond": "C4-H13", "length_angstrom": 1.079}
{"bond": "O5-H14", "length_angstrom": 0.961}
{"bond": "C7-H15", "length_angstrom": 1.086}
{"bond": "C7-H16", "length_angstrom": 1.086}
{"bond": "C7-H17", "length_angstrom": 1.088}

{"angle": "C1-C2-C3", "value_degrees": 123.7}
{"angle": "C1-C2-S6", "value_degrees": 116.0}
{"angle": "C3-C2-S6", "value_degrees": 120.3}
{"angle": "C2-C3-C4", "value_degrees": 126.8}
{"angle": "C3-C4-O5", "value_degrees": 124.5}
{"angle": "C2-S6-C7", "value_degrees": 102.9}
{"angle": "C2-S6-O8", "value_degrees": 108.6}
{"angle": "C2-S6-O9", "value_degrees": 108.5}
{"angle": "C7-S6-O8", "value_degrees": 107.9}
{"angle": "C7-S6-O9", "value_degrees": 107.8}
{"angle": "O8-S6-O9", "value_degrees": 119.9}

C=C(/C=C\O)S(C)(=O)=O:

{"bond": "C1=C2", "length_angstrom": 1.340}
{"bond": "C2-C3", "length_angstrom": 1.460}
{"bond": "C3=C4", "length_angstrom": 1.348}
{"bond": "C4-O5", "length_angstrom": 1.337}
{"bond": "C2-S6", "length_angstrom": 1.773}
{"bond": "S6-C7", "length_angstrom": 1.763}
{"bond": "S6=O8", "length_angstrom": 1.447}
{"bond": "S6=O9", "length_angstrom": 1.429}
{"bond": "C1-H10", "length_angstrom": 1.079}
{"bond": "C1-H11", "length_angstrom": 1.081}
{"bond": "C3-H12", "length_angstrom": 1.082}
{"bond": "C4-H13", "length_angstrom": 1.081}
{"bond": "O5-H14", "length_angstrom": 0.976}
{"bond": "C7-H15", "length_angstrom": 1.086}
{"bond": "C7-H16", "length_angstrom": 1.088}
{"bond": "C7-H17", "length_angstrom": 1.087}

{"angle": "C1-C2-C3", "value_degrees": 123.7}
{"angle": "C1-C2-S6", "value_degrees": 115.1}
{"angle": "C3-C2-S6", "value_degrees": 121.1}
{"angle": "C2-C3-C4", "value_degrees": 132.2}
{"angle": "C3-C4-O5", "value_degrees": 130.7}
{"angle": "C2-S6-C7", "value_degrees": 103.4}
{"angle": "C2-S6-O8", "value_degrees": 108.1}
{"angle": "C2-S6-O9", "value_degrees": 109.6}
{"angle": "C7-S6-O8", "value_degrees": 107.4}
{"angle": "C7-S6-O9", "value_degrees": 108.8}
{"angle": "O8-S6-O9", "value_degrees": 118.4}

C=C(/C=C\O)c1ccc(F)cc1:

{"bond": "C1=C2", "length_angstrom": 1.346}
{"bond": "C2-C3", "length_angstrom": 1.471}
{"bond": "C3=C4", "length_angstrom": 1.340}
{"bond": "C4-O5", "length_angstrom": 1.352}
{"bond": "C2-C6", "length_angstrom": 1.482}
{"bond": "C6:C7", "length_angstrom": 1.397}
{"bond": "C7:C8", "length_angstrom": 1.390}
{"bond": "C8:C9", "length_angstrom": 1.382}
{"bond": "C9-F10", "length_angstrom": 1.343}
{"bond": "C9:C11", "length_angstrom": 1.383}
{"bond": "C11:C12", "length_angstrom": 1.388}
{"bond": "C12:C6", "length_angstrom": 1.398}
{"bond": "C1-H13", "length_angstrom": 1.082}
{"bond": "C1-H14", "length_angstrom": 1.081}
{"bond": "C3-H15", "length_angstrom": 1.081}
{"bond": "C4-H16", "length_angstrom": 1.080}
{"bond": "O5-H17", "length_angstrom": 0.965}
{"bond": "C7-H18", "length_angstrom": 1.081}
{"bond": "C8-H19", "length_angstrom": 1.080}
{"bond": "C11-H20", "length_angstrom": 1.080}
{"bond": "C12-H21", "length_angstrom": 1.081}

{"angle": "C1-C2-C3", "value_degrees": 122.1}
{"angle": "C1-C2-C6", "value_degrees": 121.0}
{"angle": "C3-C2-C6", "value_degrees": 116.9}
{"angle": "C2-C3-C4", "value_degrees": 124.6}
{"angle": "C3-C4-O5", "value_degrees": 126.6}
{"angle": "C2-C6-C7", "value_degrees": 120.4}
{"angle": "C2-C6-C12", "value_degrees": 121.0}
{"angle": "C7-C6-C12", "value_degrees": 118.5}
{"angle": "C6-C7-C8", "value_degrees": 121.1}
{"angle": "C7-C8-C9", "value_degrees": 118.5}
{"angle": "C8-C9-F10", "value_degrees": 118.9}
{"angle": "C8-C9-C11", "value_degrees": 122.2}
{"angle": "F10-C9-C11", "value_degrees": 118.8}
{"angle": "C9-C11-C12", "value_degrees": 118.5}